Computed tautomers (isolated molecules, 298.15 K, from a machine-learned potential, ±0.02 eV)

tautomer A,tautomer B,ΔH (A to B) (eV),ΔG (A to B) (eV),B at equilibrium (%)
CN(C)c1cc([N+](=O)[O-])[nH]n1,CN(C)c1cc([N+](=O)[O-])n[nH]1,0.088,0.081,4
CN(C)C1=CC([N+](=O)[O-])N=N1,CN(C)c1cc([N+](=O)[O-])n[nH]1,-1.028,-1.016,>99
CN(C)C1=CC(=[N+]([O-])O)N=N1,CN(C)c1cc([N+](=O)[O-])n[nH]1,-0.843,-0.856,>99